**Conformers of C=C[C@]1(Nc2ccccn2)CCC[C@H]1Cc1[nH]cc2ccccc12 (calculated, isolated molecules, atoms numbered as in the SMILES, hydrogens last, ±0.4 kJ/mol)**

conformer: shape | ΔE (kJ/mol)
1: C1-C2-C3-N4 123°; C2-C3-N4-C5 59°; C3-N4-C5-C6 -156°; C13-C14-C15-C16 -90°; C14-C15-C16-N17 -68° | 0.00
2: C1-C2-C3-N4 15°; C2-C3-N4-C5 172°; C3-N4-C5-C6 48°; C13-C14-C15-C16 173°; C14-C15-C16-N17 -107°; hydrogen bond N17-H···N10 2.18 Å | 0.77
3: C1-C2-C3-N4 137°; C2-C3-N4-C5 -51°; C3-N4-C5-C6 -28°; C13-C14-C15-C16 61°; C14-C15-C16-N17 86° | 2.23
4: C1-C2-C3-N4 123°; C2-C3-N4-C5 60°; C3-N4-C5-C6 -174°; C13-C14-C15-C16 60°; C14-C15-C16-N17 -71° | 2.79
5: C1-C2-C3-N4 15°; C2-C3-N4-C5 70°; C3-N4-C5-C6 -13°; C13-C14-C15-C16 55°; C14-C15-C16-N17 -73° | 4.48